Reaction enthalpies from bond strengths (calculated, gas phase, 298.15 K, bond dissociation enthalpies in kcal/mol, from a machine-learned potential, ±0.5 kcal/mol):

C#Cc1cnccc1C=O + ClCl -> Cl + C#Cc1c(C=O)ccnc1Cl; broken H-C in C#Cc1cnccc1C=O 108.5, Cl-Cl in ClCl 57.8; formed H-Cl in Cl 103.0, C-Cl in C#Cc1c(C=O)ccnc1Cl 92.3; ΔH 166.3 - 195.3 = -29.0 kcal/mol